**Geometry (calculated, gas phase, Å, at the energy minimum)**

23
C7H14N2
C 1.283 -0.873 1.429
H 1.163 -1.944 -1.020
C -0.131 1.296 -1.205
H -1.879 2.382 -0.954
H 0.794 1.732 -0.827
H -0.672 -0.694 -1.827
H -0.223 1.557 -2.262
C -0.112 -0.226 -1.014
N 1.983 -0.432 0.229
H -2.491 0.872 1.060
H -2.770 0.244 -0.574
H -0.586 -0.445 2.416
H 1.105 -1.962 1.422
H 2.922 -0.804 0.217
N -1.278 1.782 -0.412
H -1.317 -1.433 0.342
C 1.275 -0.850 -0.972
C -0.909 -0.421 0.284
H 1.851 -0.539 -1.845
H 1.899 -0.644 2.297
C -0.047 -0.144 1.516
H 0.146 0.927 1.584
C -2.005 0.621 0.116
SMILES: C1C[C@H]2CNC[C@H]2CN1